Acidities (calculated, gas phase, 298.15 K, from a machine-learned potential, ±0.5 kcal/mol)

**C=CCOCO**

| ion formed | atom | deprotonation enthalpy (kcal/mol) |
| --- | --- | --- |
| C=CCOC[O-] | O | 364.4 |

**C=CC(S)CC(C=C)CO**

| ion formed | atom | deprotonation enthalpy (kcal/mol) |
| --- | --- | --- |
| C=CC([S-])CC(C=C)CO | S | 344.4 |